**Enthalpies of homolysis of COC1CC(NC(C)=O)OC1=O (calculated, isolated molecules, 298.15 K, some bonds left out, from a machine-learned potential, ±2 kJ/mol)**

| bond | radicals formed | enthalpy of homolysis (kJ/mol) |
| --- | --- | --- |
| C-O | methyl radical, [CH3] + CC(=O)NC1CC([O])C(=O)O1 | 356 |
| C-O | methoxy radical, C[O] + CC(=O)NC1C[CH]C(=O)O1 | 339 |
| C-N | COC1C[CH]OC1=O + CC([NH])=O | 414 |
| C-N | COC1CC([NH])OC1=O + acetyl radical, C[C]=O | 406 |
| C-C | COC1CC(N[C]=O)OC1=O + methyl radical, [CH3] | 374 |
| C-H | [CH2]OC1CC(NC(C)=O)OC1=O + hydrogen atom, [H] | 410 |
| C-H | CO[C]1CC(NC(C)=O)OC1=O + hydrogen atom, [H] | 368 |
| C-H | COC1[CH]C(NC(C)=O)OC1=O + hydrogen atom, [H] | 426 |
| C-H | COC1C[C](NC(C)=O)OC1=O + hydrogen atom, [H] | 410 |
| C-H | [CH2]C(=O)NC1CC(OC)C(=O)O1 + hydrogen atom, [H] | 412 |